Dissociation curves (computed, isolated molecules, molecules kept rigid in the shapes that they have in contact, zero with the same shapes far apart, from a machine-learned potential, ±0.4 kJ/mol)

OC[C@@H](S)CS and CC#N, S···N:

distance (Å)	interaction energy (kJ/mol)
3.32	-13.0
3.52	-21.8
3.72	-23.8
3.92	-22.6
4.12	-20.2
4.42	-16.1
4.72	-12.5
5.22	-8.3
5.72	-5.6
6.72	-2.8
7.72	-1.6
9.72	-0.7

CS[P@@H]C[SiH3] and CC=O, S···C:

distance (Å)	interaction energy (kJ/mol)
2.95	-11.2
3.15	-19.0
3.35	-20.8
3.55	-19.8
3.75	-17.6
4.05	-13.8
4.35	-10.6
4.85	-6.8
5.35	-4.4
6.35	-2.1
7.35	-1.2
9.35	-0.5